Geometry and vibrations (calculated, isolated molecules, Å, at the energy minimum)

**O=C1OC[C@H](c2ccncc2)[C@@H]1Cl, C9H8ClNO2**

21
O=C1OC[C@H](c2ccncc2)[C@@H]1Cl C9H8ClNO2
O -1.70 2.48 -2.97
C -1.49 1.63 -2.17
O -2.31 0.57 -1.97
C -1.79 -0.28 -0.93
C -0.29 0.02 -0.91
C 0.46 -0.42 0.32
C -0.09 -1.28 1.26
C 0.68 -1.68 2.35
N 1.93 -1.27 2.56
C 2.45 -0.44 1.65
C 1.77 0.00 0.53
C -0.30 1.51 -1.22
Cl -0.67 2.50 0.22
H -2.27 -0.02 0.01
H -2.02 -1.31 -1.20
H 0.15 -0.46 -1.78
H -1.10 -1.66 1.16
H 0.26 -2.35 3.09
H 3.47 -0.12 1.83
H 2.26 0.68 -0.16
H 0.60 1.90 -1.67

Vibrational wavenumbers, cm⁻¹: 15, 65, 95, 149, 188, 211, 235, 302, 375, 380, 468, 517, 607, 640, 673, 683, 696, 752, 793, 816, 868, 878, 906, 971, 979, 1004, 1010, 1049, 1075, 1094, 1100, 1130, 1192, 1228, 1235, 1241, 1248, 1265, 1283, 1324, 1351, 1369, 1415, 1446, 1528, 1537, 1609, 1651, 1863, 3021, 3072, 3147, 3160, 3175, 3176, 3193, 3200
Zero-point energy: 4.318 eV
Entropy at 298.15 K (vibrations below 60 cm^-1 counted as 60): 431.5 J/(mol K)
Rotational constants (GHz): 1.634, 0.443, 0.399

**O=C1OCC[C@H]1B(O)O, C4H7BO4**

16
O=C1OCC[C@H]1B(O)O C4H7BO4
O 0.84 -1.50 1.71
C 0.76 -0.47 1.10
O 1.77 0.42 1.07
C 1.38 1.58 0.31
C 0.24 1.12 -0.59
C -0.40 0.02 0.26
B -1.16 -1.16 -0.47
O -1.12 -2.43 -0.02
O -1.88 -0.84 -1.58
H 1.06 2.35 1.02
H 2.26 1.93 -0.22
H 0.63 0.71 -1.51
H -0.44 1.92 -0.84
H -1.10 0.46 0.98
H -0.52 -2.50 0.74
H -2.32 -1.61 -1.95

Vibrational wavenumbers, cm⁻¹: 69, 98, 178, 209, 251, 356, 389, 531, 558, 574, 635, 666, 712, 778, 817, 871, 950, 970, 1004, 1036, 1069, 1105, 1141, 1177, 1211, 1231, 1258, 1293, 1351, 1403, 1410, 1457, 1505, 1533, 1806, 3013, 3064, 3075, 3138, 3149, 3678, 3851
Zero-point energy: 3.383 eV
Entropy at 298.15 K (vibrations below 60 cm^-1 counted as 60): 374.3 J/(mol K)
Rotational constants (GHz): 2.686, 1.390, 0.951

**O=C1OCC[C@H]1CF, C5H7FO2**

15
O=C1OCC[C@H]1CF C5H7FO2
O 1.40 -1.16 1.71
C 1.05 -0.38 0.88
O 1.91 0.34 0.13
C 1.20 1.20 -0.77
C -0.19 0.59 -0.90
C -0.38 -0.04 0.48
C -1.26 -1.25 0.54
F -2.56 -0.89 0.20
H 1.17 2.20 -0.33
H 1.76 1.24 -1.70
H -0.95 1.32 -1.15
H -0.19 -0.19 -1.66
H -0.74 0.71 1.19
H -0.93 -2.01 -0.17
H -1.28 -1.67 1.54

Vibrational wavenumbers, cm⁻¹: 88, 111, 174, 210, 330, 389, 550, 580, 665, 710, 849, 865, 945, 989, 993, 1071, 1074, 1154, 1165, 1195, 1215, 1248, 1277, 1300, 1333, 1374, 1409, 1432, 1502, 1524, 1535, 1843, 3048, 3063, 3067, 3069, 3136, 3141, 3149
Zero-point energy: 3.271 eV
Entropy at 298.15 K (vibrations below 60 cm^-1 counted as 60): 355.7 J/(mol K)
Rotational constants (GHz): 3.371, 1.653, 1.161